## Conformers (calculated, gas phase, atoms numbered as in the SMILES, hydrogens last, ±0.1 kcal/mol)

### CC(=O)[C@@]12CCOCC[C@@H]1CCOC2

| conformer | shape | energy above the lowest (kcal/mol) |
| --- | --- | --- |
| 1 | C1-C2-C4-C5 85°; C2 on C4 axial; C5 on C4 equatorial; C9 on C10 axial | 0.00 |
| 2 | C1-C2-C4-C5 -173°; C2 on C4 equatorial; C5 on C4 axial; C9 on C10 equatorial | 1.14 |
| 3 | C1-C2-C4-C5 35°; C2 on C4 equatorial; C5 on C4 axial; C9 on C10 equatorial | 1.39 |
| 4 | C1-C2-C4-C5 84°; C2 on C4 axial; C5 on C4 equatorial; C9 on C10 axial | 3.28 |
| 5 | C1-C2-C4-C5 -106°; C2 on C4 axial; C5 on C4 equatorial; C9 on C10 axial | 4.44 |

### CC(=O)[C@@]12CCOCC[C@H]1CCOC2

| conformer | shape | energy above the lowest (kcal/mol) |
| --- | --- | --- |
| 1 | C1-C2-C4-C5 68°; C2 on C4 axial; C5 on C4 equatorial; C9 on C10 equatorial | 0.00 |
| 2 | C1-C2-C4-C5 76°; C2 on C4 axial; C5 on C4 equatorial; C9 on C10 equatorial | 0.67 |
| 3 | C1-C2-C4-C5 -168°; C2 on C4 axial; C5 on C4 equatorial; C9 on C10 equatorial | 1.23 |
| 4 | C1-C2-C4-C5 -179°; C2 on C4 axial; C5 on C4 equatorial; C9 on C10 equatorial | 1.38 |
| 5 | C1-C2-C4-C5 70°; C2 on C4 axial; C5 on C4 equatorial; C9 on C10 equatorial | 2.93 |

### CC(=O)[C@@]12CCSCC[C@@H](F)[C@H]1CCCN2

| conformer | shape | energy above the lowest (kcal/mol) |
| --- | --- | --- |
| 1 | C1-C2-C4-C5 29°; C2 on C4 axial; C5 on C4 equatorial; C10 on C12 equatorial | 0.00 |
| 2 | C1-C2-C4-C5 21°; C2 on C4 axial; C5 on C4 equatorial; C10 on C12 equatorial | 0.99 |
| 3 | C1-C2-C4-C5 -106°; C2 on C4 axial; C5 on C4 equatorial; C10 on C12 equatorial | 1.44 |
| 4 | C1-C2-C4-C5 153° | 2.21 |

### CC(=O)[C@@]12CCSCC[C@H](F)[C@@H]1CCCN2

| conformer | shape | energy above the lowest (kcal/mol) |
| --- | --- | --- |
| 1 | C1-C2-C4-C5 77°; C2 on C4 axial; C5 on C4 equatorial; C10 on C12 axial | 0.00 |
| 2 | C1-C2-C4-C5 79° | 0.69 |
| 3 | C1-C2-C4-C5 75°; C2 on C4 axial; C5 on C4 equatorial; C10 on C12 axial | 0.99 |
| 4 | C1-C2-C4-C5 -80°; C2 on C4 axial; C5 on C4 equatorial; C10 on C12 axial | 1.74 |
| 5 | C1-C2-C4-C5 82°; C2 on C4 axial; C5 on C4 equatorial; C10 on C12 axial | 1.91 |